**Calculated enthalpies of isomers (gas phase, 298.15 K)**

C8H10F3N3S (±0.2 kcal/mol)

isomer: relative enthalpy (kcal/mol)
- FC(F)(F)[C@H](c1nncs1)[C@H]1CCNC1: 0.0
- FC(F)(F)[C@H](c1nncs1)[C@@H]1CCNC1: 0.3

C7H9N (±0.4 kcal/mol)

- 3-ethylpyridine, CCc1cccnc1: 0.0
- C=C(CC#N)C1CC1: 35.7
- C#CCC[C@H](N)C#C: 80.1
- CC#C[C@H]1C=C1CN: 93.7

C5H11BO3 (±0.4 kcal/mol)

- OB(O)[C@H]1CCC[C@H]1O: 0.0
- CCC[C@H](C=O)B(O)O: 2.8
- CC(C)CC(=O)B(O)O: 4.1
- OC[C@H]1CC[C@@H]1B(O)O: 19.8
- C=C(C)COCB(O)O: 24.3
- OB(O)CCOC1CC1: 33.2
- OB(O)COCC1CC1: 33.2
- COCBCCC(=O)O: 87.0

C8H10N2O2 (±0.5 kcal/mol)

- O=C(NCO)Nc1ccccc1: 0.0
- Nc1ccc(NCC(=O)O)cc1: 4.3
- Cc1ccc(NC(=O)NO)cc1: 32.4
- O=C(Nc1ccco1)NC1CC1: 38.2

C16H23N3O3S2 (±0.3 kcal/mol)

- CN1CS[C@]2(S(=O)(=O)c3cccc4c3CCN4)[C@H](N)CCCO[C@H]12: 0.0
- CN1CS[C@]2(S(=O)(=O)c3cccc4c3CCN4)[C@H]1OCCC[C@H]2N: 1.0
- CN1CS[C@@]2(S(=O)(=O)c3cccc4c3CCN4)[C@H]1OCCC[C@H]2N: 4.3
- CN1CS[C@]2(S(=O)(=O)c3cccc4c3CCN4)[C@@H](N)CCCO[C@@H]12: 4.5

C10H20N4O5 (±0.3 kcal/mol)

- CC(=O)N[C@H](CO)[C@H]1CC[C@H](O)[C@@](NN)([N+](=O)[O-])C1: 0.0
- CC(=O)N[C@H](CO)[C@@H]1CC[C@H](O)[C@](NN)([N+](=O)[O-])C1: 2.1
- CC(=O)N[C@H](CO)[C@H]1CC[C@H](O)[C@](NN)([N+](=O)[O-])C1: 2.4
- CC(=O)N[C@H](CO)[C@H]1CC[C@@H](O)[C@](NN)([N+](=O)[O-])C1: 4.1

C7H10O2 (±0.19 kcal/mol)

- C=CC[C@H](O)/C=C/C=O: 0.0
- C=CC[C@H](O)/C=C\C=O: 2.3

C10H8S (±0.2 kcal/mol)

- C#C/C=C\C=C\c1cccs1: 0.0
- C#C/C=C/C=C/c1cccs1: 0.2
- C#C/C=C\C=C/c1cccs1: 3.1
- C#C/C=C/C=C\c1cccs1: 3.2